Electron affinities of radicals (computed, gas phase, 298.15 K, ±0.5 kcal/mol)

radical                  anion                     electron affinity (kcal/mol)
CN(C)C=C[CH]S(C)(=O)=O   CN(C)C=C[CH-]S(C)(=O)=O   35.3
[CH2]S(=O)(=O)CC=CN(C)C  [CH2-]S(=O)(=O)CC=CN(C)C  49.6